## Bonds broken and formed, computed (isolated molecules, 298.15 K, bond dissociation enthalpies in kcal/mol, ±0.6 kcal/mol)

Oc1ccc2cc(Cc3ccccc3)oc2c1 + methane, C -> Cc1ccc2cc(Cc3ccccc3)oc2c1 + water, O
Broken: C-O in Oc1ccc2cc(Cc3ccccc3)oc2c1 110.8, C-H in methane, C 104.7
Formed: C-C in Cc1ccc2cc(Cc3ccccc3)oc2c1 103.2, O-H in water, O 118.6
ΔH = 215.5 - 221.8 = -6.3 kcal/mol

C#CC1CCCC(S)O1 + hydrogen bromide, Br -> SC1CCCC(Br)O1 + acetylene, C#C
Broken: C-C in C#CC1CCCC(S)O1 120.2, Br-H in hydrogen bromide, Br 87.2
Formed: C-Br in SC1CCCC(Br)O1 70.7, C-H in acetylene, C#C 133.2
ΔH = 207.4 - 203.9 = 3.5 kcal/mol